**Vibrations of C[C@@H](/N=C/c1ccccc1)O[C@H]1C[C@@H](S(C)(=O)=O)C[C@@](C)(NO)C1, C17H26N2O4S, calculated (gas phase, harmonic)**

Harmonic vibrations (cm^-1): 12, 16, 36, 41, 69, 72, 87, 106, 110, 120, 129, 169, 184, 192, 209, 220, 223, 234, 260, 274, 280, 295, 311, 327, 336, 347, 356, 361, 388, 411, 430, 452, 470, 490, 510, 516, 526, 538, 576, 613, 622, 627, 646, 706, 756, 771, 795, 814, 852, 866, 872, 884, 895, 910, 930, 940, 952, 961, 970, 982, 985, 993, 998, 998, 1015, 1015, 1017, 1046, 1070, 1096, 1099, 1106, 1122, 1140, 1147, 1159, 1170, 1175, 1177, 1185, 1191, 1215, 1248, 1256, 1265, 1283, 1315, 1326, 1328, 1336, 1348, 1350, 1357, 1363, 1366, 1369, 1372, 1380, 1390, 1403, 1413, 1422, 1434, 1456, 1465, 1485, 1486, 1489, 1491, 1498, 1498, 1501, 1510, 1520, 1530, 1628, 1650, 1694, 2919, 2990, 2997, 3027, 3031, 3046, 3049, 3055, 3061, 3062, 3110, 3111, 3125, 3129, 3132, 3140, 3149, 3163, 3171, 3180, 3185, 3195, 3203, 3210, 3457, 3839
Zero-point energy: 264.7 kcal/mol
Entropy at 298.15 K (vibrations below 60 cm^-1 counted as 60): 686.7 J/(mol K)
Rotational constants (GHz): 0.272, 0.153, 0.116